Calculated conformers (isolated molecules, atoms numbered as in the SMILES, hydrogens last, ±0.4 kJ/mol):

**COC(=O)[C@@H](N)C#Cc1nccn1C(=O)c1nnns1**

conformer: shape | energy above the lowest (kJ/mol)
1: C1-O2-C3-O4 -2°; O2-C3-C5-N6 -157°; C3-C5-N6-H25 -158°; C12-N13-C14-O15 18°; N13-C14-C16-N17 58° | 0.0
2: C1-O2-C3-O4 -2°; O2-C3-C5-N6 169°; C3-C5-N6-H25 49°; C12-N13-C14-O15 -14°; N13-C14-C16-N17 -61° | 1.0
3: C1-O2-C3-O4 2°; O2-C3-C5-N6 34°; C3-C5-N6-H25 -52°; C12-N13-C14-O15 -11°; N13-C14-C16-N17 -61° | 1.7
4: C1-O2-C3-O4 -5°; O2-C3-C5-N6 155°; C3-C5-N6-H25 44°; C12-N13-C14-O15 -173°; N13-C14-C16-N17 1° | 3.2
5: C1-O2-C3-O4 -3°; O2-C3-C5-N6 156°; C3-C5-N6-H25 159°; C12-N13-C14-O15 -180°; N13-C14-C16-N17 -3° | 4.1

**COC(=O)/C(=N/O)n1cccc1Cl**

1: C1-O2-C3-O4 -1°; O2-C3-C5-N6 -32°; C5-N6-O7-H17 -178°; C3-C5-N8-C9 120° | 0.0
2: C1-O2-C3-O4 -3°; O2-C3-C5-N6 147°; C5-N6-O7-H17 -178°; C3-C5-N8-C9 124° | 1.2
3: C1-O2-C3-O4 -1°; O2-C3-C5-N6 -168°; C5-N6-O7-H17 -179°; C3-C5-N8-C9 69° | 6.3

**COC(=O)/C(=N\O)n1cccc1Cl**

1: C1-O2-C3-O4 0°; O2-C3-C5-N6 -64°; C5-N6-O7-H17 -180°; C3-C5-N8-C9 140° | 0.0
2: C1-O2-C3-O4 -3°; O2-C3-C5-N6 128°; C5-N6-O7-H17 180°; C3-C5-N8-C9 141° | 1.4
3: C1-O2-C3-O4 1°; O2-C3-C5-N6 83°; C5-N6-O7-H17 179°; C3-C5-N8-C9 -42° | 6.5

**C#C/C=C/C=C/C=C/c1ccc(N)cc1**

1: C3-C4-C5-C6 180°; C5-C6-C7-C8 -180°; C7-C8-C9-C10 180°; C11-C12-N13-H25 -26° | 0.0
2: C3-C4-C5-C6 -179°; C5-C6-C7-C8 24°; C7-C8-C9-C10 10°; C11-C12-N13-H25 -27° | 14.1
3: C3-C4-C5-C6 27°; C5-C6-C7-C8 28°; C7-C8-C9-C10 11°; C11-C12-N13-H25 157° | 27.6